Conformers, computed (gas phase, atoms numbered as in the SMILES, hydrogens last, ±0.4 kJ/mol)

**CC(C)[C@H](N)C(=O)OCC=O**

conformer,shape,ΔE (kJ/mol)
1,C1-C2-C4-N5 173°; C2-C4-N5-H20 173°; C2-C4-C6-O7 74°; C4-C6-O8-C9 -175°; C6-O8-C9-C10 75°,0.00
2,C1-C2-C4-N5 -60°; C2-C4-N5-H20 97°; C2-C4-C6-O7 130°; C4-C6-O8-C9 -173°; C6-O8-C9-C10 74°,1.95

**CS[C@H](C)c1ccc(NO)c2c(C(F)(F)F)ccc(N)c12**

conformer,shape,ΔE (kJ/mol)
1,C1-S2-C3-C4 -171°; S2-C3-C5-C6 -103°; C7-C8-N9-O10 14°; C8-N9-O10-H32 -123°; C11-C12-C13-F14 -161°,0.00
2,C1-S2-C3-C4 -71°; S2-C3-C5-C6 53°; C7-C8-N9-O10 12°; C8-N9-O10-H32 -121°; C11-C12-C13-F14 78°,6.94
3,C1-S2-C3-C4 -48°; S2-C3-C5-C6 -98°; C7-C8-N9-O10 13°; C8-N9-O10-H32 -124°; C11-C12-C13-F14 -40°,9.02
4,C1-S2-C3-C4 -167°; S2-C3-C5-C6 -103°; C7-C8-N9-O10 -49°; C8-N9-O10-H32 -112°; C11-C12-C13-F14 -156°,9.63

**N[C@H](Cl)CCc1ccc(C(F)(F)F)cc1**

conformer,shape,ΔE (kJ/mol)
1,H16-N1-C2-Cl3 62°; N1-C2-C4-C5 -61°; C2-C4-C5-C6 -61°; C4-C5-C6-C7 -77°; C8-C9-C10-F11 -30°,0.00
2,H16-N1-C2-Cl3 64°; N1-C2-C4-C5 -174°; C2-C4-C5-C6 177°; C4-C5-C6-C7 -90°; C8-C9-C10-F11 -29°,2.35
3,H16-N1-C2-Cl3 -58°; N1-C2-C4-C5 73°; C2-C4-C5-C6 -61°; C4-C5-C6-C7 110°; C8-C9-C10-F11 36°,3.80
4,H16-N1-C2-Cl3 -57°; N1-C2-C4-C5 -58°; C2-C4-C5-C6 86°; C4-C5-C6-C7 -114°; C8-C9-C10-F11 -98°,8.12
5,H16-N1-C2-Cl3 66°; N1-C2-C4-C5 -60°; C2-C4-C5-C6 86°; C4-C5-C6-C7 -109°; C8-C9-C10-F11 -28°,8.30

**C#CCc1ccc(S(C)(=O)=O)cc1**

conformer,shape,ΔE (kJ/mol)
1,C2-C3-C4-C5 176°; C6-C7-S8-C9 -89°,0.00
2,C2-C3-C4-C5 89°; C6-C7-S8-C9 -91°,2.30

**N#C[C@H](NCF)C(=O)O**

conformer,shape,ΔE (kJ/mol)
1,C2-C3-N4-C5 77°; C3-N4-C5-F6 60°; C2-C3-C7-O8 138°; C3-C7-O9-H14 -177°,0.00
2,C2-C3-N4-C5 68°; C3-N4-C5-F6 -66°; C2-C3-C7-O8 101°; C3-C7-O9-H14 176°,7.15
3,C2-C3-N4-C5 -58°; C3-N4-C5-F6 -61°; C2-C3-C7-O8 -6°; C3-C7-O9-H14 -179°,8.13
4,C2-C3-N4-C5 166°; C3-N4-C5-F6 -60°; C2-C3-C7-O8 124°; C3-C7-O9-H14 -179°,8.80
5,C2-C3-N4-C5 154°; C3-N4-C5-F6 -63°; C2-C3-C7-O8 -80°; C3-C7-O9-H14 2°; hydrogen bond O9-H···N4 2.01 Å,12.93

**COC(=O)c1nncc(C(N)=O)c1F**

conformer,shape,ΔE (kJ/mol)
1,C1-O2-C3-O4 -2°; O2-C3-C5-N6 -37°; C8-C9-C10-N11 -178°; C9-C10-N11-H19 179°,0.00
2,C1-O2-C3-O4 0°; O2-C3-C5-N6 0°; C8-C9-C10-N11 -180°; C9-C10-N11-H19 -180°,1.99
3,C1-O2-C3-O4 1°; O2-C3-C5-N6 -129°; C8-C9-C10-N11 180°; C9-C10-N11-H19 180°,3.89
4,C1-O2-C3-O4 2°; O2-C3-C5-N6 44°; C8-C9-C10-N11 45°; C9-C10-N11-H19 18°,15.72
5,C1-O2-C3-O4 -1°; O2-C3-C5-N6 128°; C8-C9-C10-N11 45°; C9-C10-N11-H19 176°,18.02